Giraffe cut from lithium fluoride, Li28F28, heated, 1.5 ps at each temperature, calculated:

| temperature (K) | bonds left from before heating | pieces | outcome |
| --- | --- | --- | --- |
| 300 | 94% | 1 | bends but holds |
| 700 | 90% | 1 | bends but holds |
| 1100 | 78% | 1 | rearranges |
| 1600 | 48% | 1 | loses its order |
| 2200 | 20% | 1 | loses its order |